# Bonds broken and formed, computed (isolated molecules, 298.15 K, bond dissociation enthalpies in kcal/mol, machine-learned potential, ±0.5 kcal/mol)

FC(F)C1C=C1 + N (ammonia) → NC(F)F + C1=CC1
Broken: C-C in FC(F)C1C=C1 96.9, N-H in N (ammonia) 107.2
Formed: C-N in NC(F)F 100.1, C-H in C1=CC1 100.1
ΔH = 204.1 - 200.2 = 3.9 kcal/mol

N#CC1=CC1C1CC1 + O (water) → N#CO + C1=CC1C1CC1
Broken: C-C in N#CC1=CC1C1CC1 127.5, O-H in O (water) 118.6
Formed: C-O in N#CO 117.6, C-H in C1=CC1C1CC1 106.6
ΔH = 246.1 - 224.2 = 21.9 kcal/mol

N#CCC1C=C1 + ClCl (chlorine) → N#CCC1(Cl)C=C1 + Cl (hydrogen chloride)
Broken: C-H in N#CCC1C=C1 100.6, Cl-Cl in ClCl (chlorine) 57.8
Formed: C-Cl in N#CCC1(Cl)C=C1 88.3, H-Cl in Cl (hydrogen chloride) 103.0
ΔH = 158.4 - 191.3 = -32.9 kcal/mol

N#CCC1C=C1B(O)O + S (hydrogen sulfide) → N#CCS + OB(O)C1=CC1
Broken: C-C in N#CCC1C=C1B(O)O 82.5, S-H in S (hydrogen sulfide) 90.9
Formed: C-S in N#CCS 64.4, C-H in OB(O)C1=CC1 95.6
ΔH = 173.4 - 160.0 = 13.4 kcal/mol